A distorted molecule, calculated positions (Å), relaxed positions (Å), forces (kcal/mol/Å, ±0.2) and work on the way back, half of force times distance (kcal/mol). Atoms in the order of the SMILES, hydrogens last

C=C(/C=C/C(C)C)OC(F)(F)F:

C1: at (3.124, 0.985, 0.496); relaxed (2.935, 1.087, 0.406); force (-217.0, 3.4, 49.3); work (18.5)
C2: at (1.609, 1.028, 0.495); relaxed (1.609, 0.935, 0.407); force (217.3, -246.5, -157.1); work (18.4)
C3: at (0.929, -0.169, -0.316); relaxed (0.927, -0.207, -0.184); force (-123.4, 39.2, 58.7); work (3.3)
C4: at (-0.556, -0.360, -0.285); relaxed (-0.397, -0.391, -0.195); force (191.4, 87.4, 43.7); work (15.8)
C5: at (-1.246, -1.479, -0.777); relaxed (-1.078, -1.576, -0.806); force (208.7, -105.5, 0.9); work (22.6)
C6: at (-1.784, -2.261, 0.271); relaxed (-1.856, -2.345, 0.260); force (-28.3, -143.1, -32.7); work (7.2)
C7: at (-1.979, -1.007, -1.825); relaxed (-2.012, -1.128, -1.929); force (-48.7, -373.3, -77.2); work (27.4)
O8: at (0.700, 1.737, 0.759); relaxed (0.701, 1.830, 0.963); force (-94.7, 220.1, 122.3); work (22.7)
C9: at (1.202, 3.111, 1.577); relaxed (1.128, 2.952, 1.570); force (-21.9, -190.7, 30.2); work (15.9)
F10: at (1.908, 3.757, 0.855); relaxed (1.798, 3.761, 0.750); force (72.5, 83.7, -80.8); work (0.4)
F11: at (0.082, 3.530, 1.831); relaxed (0.057, 3.597, 1.999); force (-85.5, 65.1, 32.3); work (6.0)
F12: at (1.857, 2.691, 2.651); relaxed (1.913, 2.706, 2.618); force (-8.1, 7.3, -5.0); work (-0.1)
H13: at (3.413, 1.881, 0.736); relaxed (3.444, 1.930, 0.840); force (61.6, 104.0, 38.0); work (5.5)
H14: at (3.618, 0.446, -0.162); relaxed (3.526, 0.316, -0.061); force (41.0, -66.9, -62.7); work (-0.7)
H15: at (1.484, -0.950, -0.672); relaxed (1.583, -0.940, -0.638); force (37.2, -40.0, -21.1); work (1.3)
H16: at (-1.024, 0.502, 0.152); relaxed (-1.040, 0.354, 0.265); force (-19.1, 2.0, 4.1); work (0.2)
H17: at (-0.196, -2.210, -1.137); relaxed (-0.312, -2.232, -1.226); force (-66.4, 39.3, 5.3); work (3.2)
H18: at (-1.093, -2.775, 0.936); relaxed (-1.199, -2.685, 1.059); force (-8.6, 20.0, 9.3); work (1.9)
H19: at (-2.617, -1.801, 0.517); relaxed (-2.625, -1.709, 0.701); force (-83.7, 63.9, 78.3); work (10.5)
H20: at (-2.487, -3.160, -0.168); relaxed (-2.348, -3.215, -0.176); force (48.9, 28.7, 5.9); work (2.6)
H21: at (-2.577, -2.140, -2.227); relaxed (-2.506, -1.986, -2.384); force (19.3, 88.6, 15.0); work (6.3)
H22: at (-2.441, -0.362, -1.477); relaxed (-2.785, -0.465, -1.537); force (-216.9, 242.1, 114.7); work (21.4)
H23: at (-1.471, -0.683, -2.512); relaxed (-1.469, -0.591, -2.705); force (124.4, 71.1, -171.1); work (19.9)

Sum of the work: 230.1 kcal/mol. Energy above the relaxed shape: 242.5 kcal/mol